## Heats of reaction (calculated, gas phase, 298.15 K, ±3 kJ/mol)

reaction                                                                          reaction enthalpy (kJ/mol)  ΔG (kJ/mol)
NCc1nnns1 + methane (C) = methylamine (CN) + Cc1nnns1                             18                          8
NCc1nnns1 + chlorine (ClCl) = NC(Cl)c1nnns1 + hydrogen chloride (Cl)              -126                        -123
COCCSCCOC + chlorine (ClCl) = COCCSC(Cl)COC + hydrogen chloride (Cl)              -122                        -117
COCCSCCOC + hydrogen peroxide (OO) = COCCS(=O)CCOC + water (O)                    -221                        -213
COCCSCCOC + methane (C) = CCOC + COCCSC                                           9                           -1
COCCSCCOC + chlorine (ClCl) = COCCSCCOCCl + hydrogen chloride (Cl)                -137                        -135
N#CCC=CCCl + hydrogen bromide (Br) = N#CCC(Br)CCCl                                -74                         -27
N#CCC=CCCl + methane (C) = acetonitrile (CC#N) + CC=CCCl                          1                           -5
N#CCC=CCCl + water (O) = N#CCC(O)CCCl                                             -52                         -3
N#CCC=CCCl + water (O) = NC(=O)CC=CCCl                                            -77                         -31
O=CCCCC=O + methylamine (CN) = CN=CCCCC=O + water (O)                             -19                         -15
O=CCCCC=O + hydrogen peroxide (OO) = O=CCCCC(=O)O + water (O)                     -371                        -367
O=CCCCC=O + chlorine (ClCl) = O=CCC(Cl)CC=O + hydrogen chloride (Cl)              -118                        -118
O=CCCCC=O + chlorine (ClCl) = O=CCCC(Cl)C=O + hydrogen chloride (Cl)              -115                        -115
NNc1ocnc1F + nitric acid (O[N+](=O)[O-]) = NNc1oc([N+](=O)[O-])nc1F + water (O)   -80                         -75
NNc1ocnc1F + chlorine (ClCl) = NNc1oc(Cl)nc1F + hydrogen chloride (Cl)            -107                        -105
C=CCSSCCC#N + water (O) = CC(O)CSSCCC#N                                           -53                         -6
C=CCSSCCC#N + water (O) = N#CCCSSCCCO                                             -35                         15
C=CCSSCCC#N + 1,3-butadiene (C=CC=C) = N#CCCSSCC1CC=CCC1                          -162                        -102
C=CCSSCCC#N + methane (C) = hydrogen cyanide (C#N) + C=CCSSCCC                    38                          34
C=CCN(C)C(=O)CS + hydrogen ([H][H]) = CCCN(C)C(=O)CS                              -127                        -93
C=CCN(C)C(=O)CS + chlorine (ClCl) = C=CCN(C)C(=O)C(S)Cl + hydrogen chloride (Cl)  -110                        -106
C=CCN(C)C(=O)CS + hydrogen chloride (Cl) = CC(Cl)CN(C)C(=O)CS                     -78                         -31
C=CCN(C)C(=O)CS + bromine (BrBr) = CN(CC(Br)CBr)C(=O)CS                           -123                        -73
OCc1c[nH]c(O)n1 = O=Cc1c[nH]c(O)n1 + hydrogen ([H][H])                            61                          27
OCc1c[nH]c(O)n1 + methane (C) = methanol (CO) + Cc1c[nH]c(O)n1                    22                          14
OCc1c[nH]c(O)n1 + chlorine (ClCl) = OCc1nc(O)[nH]c1Cl + hydrogen chloride (Cl)    -108                        -106
OCc1c[nH]c(O)n1 + chlorine (ClCl) = Oc1nc(C(O)Cl)c[nH]1 + hydrogen chloride (Cl)  -140                        -136